Computed heats of reaction (isolated molecules, 298.15 K, ±0.7 kcal/mol):

reaction: heat of reaction (kcal/mol); ΔG (kcal/mol)
CC(C)C1CCCC(C(C)C)N1 + methane, C ⇌ CC1CCCC(C(C)C)N1 + propane, CCC: 2.9; 1.1
CC(C)C1CCCC(C(C)C)N1 + chlorine, ClCl ⇌ CC(C)C1CC(Cl)CC(C(C)C)N1 + hydrogen chloride, Cl: -32.5; -31.9
CC(C)C1CCCC(C(F)(F)F)N1 + chlorine, ClCl ⇌ CC(CCl)C1CCCC(C(F)(F)F)N1 + hydrogen chloride, Cl: -29.1; -28.2
CC(C)C1CCCC(C(F)(F)F)N1 + chlorine, ClCl ⇌ CC(C)C1CC(Cl)CC(C(F)(F)F)N1 + hydrogen chloride, Cl: -31.1; -30.5
CC(C)C1CCCC(C(N)=O)N1 + water, O ⇌ CC(C)C1CCCC(C(=O)O)N1 + ammonia, N: 2.8; 3.3
CC(C)C1CCCC(C(N)=O)N1 + methane, C ⇌ ethane, CC + CCC1CCCC(C(N)=O)N1: 3.2; 2.1
CC(C)C1CCCC(CO)N1 ⇌ CC(C)C1CCCC(C=O)N1 + hydrogen, [H][H]: 19.0; 10.0
CC(C)C1CCCC(CO)N1 + methane, C ⇌ CC1CCCC(CO)N1 + propane, CCC: 2.9; 1.0
CC(C)C1CCCC(Cc2ccccc2)N1 + nitric acid, O[N+](=O)[O-] ⇌ CC(C)C1CCCC(Cc2ccc([N+](=O)[O-])cc2)N1 + water, O: -31.1; -29.4
CC(C)C1CCCC(Cc2ccccc2)N1 + chlorine, ClCl ⇌ CC(C)C1CCCC(Cc2cccc(Cl)c2)N1 + hydrogen chloride, Cl: -31.3; -30.6
CC(C)C1CCCC(N(C)C)N1 + chlorine, ClCl ⇌ CC(CCl)C1CCCC(N(C)C)N1 + hydrogen chloride, Cl: -29.1; -28.6
CC(C)C1CCCC(N(C)C)N1 + methane, C ⇌ CC1CCCC(N(C)C)N1 + propane, CCC: 2.9; 1.1
CC(C)C1CCCC(O)N1 ⇌ CC(C)C1CCCC(=O)N1 + hydrogen, [H][H]: 1.6; -7.5
CC(C)C1CCCC(O)N1 + methane, C ⇌ CC1CCCC(O)N1 + propane, CCC: 2.8; 1.0
CC(C)C1CCCC(S(C)(=O)=O)N1 + methane, C ⇌ ethane, CC + CCC1CCCC(S(C)(=O)=O)N1: 3.3; 2.1
CC(C)C1CCCC(S(C)(=O)=O)N1 + chlorine, ClCl ⇌ CC(C)C1NC(S(C)(=O)=O)CCC1Cl + hydrogen chloride, Cl: -29.6; -28.9
CC(C)C1CCCC(S)N1 + chlorine, ClCl ⇌ CC(C)C1CCC(Cl)C(S)N1 + hydrogen chloride, Cl: -29.7; -29.4
CC(C)C1CCCC(S)N1 + chlorine, ClCl ⇌ CC(C)C1NC(S)CCC1Cl + hydrogen chloride, Cl: -30.5; -29.6
CC(C)C1CCCC([N+](=O)[O-])N1 + 3 hydrogen, [H][H] ⇌ CC(C)C1CCCC(N)N1 + 2 water, O: -102.0; -98.7
CC(C)C1CCCC([N+](=O)[O-])N1 + chlorine, ClCl ⇌ CC(C)C1NC([N+](=O)[O-])CCC1Cl + hydrogen chloride, Cl: -28.1; -27.3
CC(C)C1CCCCN1 + methane, C ⇌ CC1CCCCN1 + propane, CCC: 2.7; 1.0
CC(C)C1CCCCN1 + chlorine, ClCl ⇌ CC(C)C1CCCC(Cl)N1 + hydrogen chloride, Cl: -37.2; -36.5
CC1CCCC(Br)N1 + hydrogen chloride, Cl ⇌ CC1CCCC(Cl)N1 + hydrogen bromide, Br: 2.7; 2.7
CC1CCCC(Br)N1 + chlorine, ClCl ⇌ CC1CCC(Cl)C(Br)N1 + hydrogen chloride, Cl: -25.4; -24.8